Enthalpies of isomers (calculated, gas phase, 298.15 K, ±0.01 eV)

C6H7F3OSi

| isomer | ΔH relative to the lowest isomer listed (eV) |
| --- | --- |
| C=C/C=C(/C(=O)[SiH3])C(F)(F)F | 0.003 |
| C=C/C=C(\C(=O)[SiH3])C(F)(F)F | 0.000 |

C10H17ClF2

| isomer | ΔH relative to the lowest isomer listed (eV) |
| --- | --- |
| CC(C)(C)[C@@]1(Cl)CCC[C@H]1C(F)F | 0.106 |
| CC(C)(C)[C@@]1(Cl)CCC[C@@H]1C(F)F | 0.000 |

C9H11NO2

| isomer | ΔH relative to the lowest isomer listed (eV) |
| --- | --- |
| C#C/C=C/N[C@@H](C=C)OC(C)=O | 0.091 |
| C#C/C=C\N[C@@H](C=C)OC(C)=O | 0.000 |

C8H15N4O2P

| isomer | ΔH relative to the lowest isomer listed (eV) |
| --- | --- |
| CCOC[P@@](C)[C@H]1Nc2n[nH]c(N)c2O1 | 0.043 |
| CCOC[P@@](C)[C@@H]1Nc2n[nH]c(N)c2O1 | 0.000 |

C3H2N2O

| isomer | ΔH relative to the lowest isomer listed (eV) |
| --- | --- |
| N#CCC#[N+][O-] | 2.582 |
| N#CCN=C=O | 0.000 |

C6H10O

| isomer | ΔH relative to the lowest isomer listed (eV) |
| --- | --- |
| C=C(C)/C(C)=C\O | 0.033 |
| C=C(C)/C(C)=C/O | 0.000 |

C5H7ClO2

| isomer | ΔH relative to the lowest isomer listed (eV) |
| --- | --- |
| COC(=O)/C=C\CCl | 0.055 |
| COC(=O)/C=C/CCl | 0.000 |

C11H20N2OS

| isomer | ΔH relative to the lowest isomer listed (eV) |
| --- | --- |
| CC(=O)N[C@@H]1CCC[C@H]2NCCC[C@H]2S1 | 0.065 |
| CC(=O)N[C@@H]1CCC[C@H]2NCCC[C@@H]2S1 | 0.035 |
| CC(=O)N[C@@H]1CCC[C@@H]2NCCC[C@H]2S1 | 0.019 |
| CC(=O)N[C@@H]1CCC[C@@H]2NCCC[C@@H]2S1 | 0.000 |